# Conformers, computed (gas phase, atoms numbered as in the SMILES, hydrogens last, ±0.1 kcal/mol)

## OB(O)/C=C/CC1CCC1

| conformer | shape | ΔE (kcal/mol) |
| --- | --- | --- |
| 1 | H11-O1-B2-O3 0°; O1-B2-O3-H12 -180°; O1-B2-C4-C5 1°; C4-C5-C6-C7 118°; C5-C6-C7-C8 -173° | 0.00 |
| 2 | H11-O1-B2-O3 -179°; O1-B2-O3-H12 0°; O1-B2-C4-C5 2°; C4-C5-C6-C7 117°; C5-C6-C7-C8 -174° | 0.28 |
| 3 | H11-O1-B2-O3 -180°; O1-B2-O3-H12 0°; O1-B2-C4-C5 -179°; C4-C5-C6-C7 117°; C5-C6-C7-C8 -172° | 0.62 |

## OB(O)/C=C\CC1CCC1

| conformer | shape | ΔE (kcal/mol) |
| --- | --- | --- |
| 1 | H11-O1-B2-O3 -1°; O1-B2-O3-H12 180°; O1-B2-C4-C5 -9°; C4-C5-C6-C7 111°; C5-C6-C7-C8 -172° | 0.00 |
| 2 | H11-O1-B2-O3 174°; O1-B2-O3-H12 0°; O1-B2-C4-C5 -34°; C4-C5-C6-C7 114°; C5-C6-C7-C8 -169° | 0.91 |
| 3 | H11-O1-B2-O3 -1°; O1-B2-O3-H12 179°; O1-B2-C4-C5 -11°; C4-C5-C6-C7 107°; C5-C6-C7-C8 73° | 1.02 |

## OB(O)C/C=C\C(F)F

| conformer | shape | ΔE (kcal/mol) |
| --- | --- | --- |
| 1 | H10-O1-B2-O3 179°; O1-B2-O3-H11 -1°; O1-B2-C4-C5 -56°; B2-C4-C5-C6 96°; C5-C6-C7-F8 167° | 0.00 |
| 2 | H10-O1-B2-O3 180°; O1-B2-O3-H11 0°; O1-B2-C4-C5 152°; B2-C4-C5-C6 -120°; C5-C6-C7-F8 118° | 2.70 |
| 3 | H10-O1-B2-O3 180°; O1-B2-O3-H11 178°; O1-B2-C4-C5 127°; B2-C4-C5-C6 97°; C5-C6-C7-F8 167° | 2.93 |

## OB(O)C/C=C/S

| conformer | shape | ΔE (kcal/mol) |
| --- | --- | --- |
| 1 | H8-O1-B2-O3 180°; O1-B2-O3-H9 -1°; O1-B2-C4-C5 -23°; B2-C4-C5-C6 99°; C5-C6-S7-H14 -144° | 0.00 |
| 2 | H8-O1-B2-O3 -179°; O1-B2-O3-H9 0°; O1-B2-C4-C5 -151°; B2-C4-C5-C6 126°; C5-C6-S7-H14 142° | 1.78 |
| 3 | H8-O1-B2-O3 -180°; O1-B2-O3-H9 -179°; O1-B2-C4-C5 24°; B2-C4-C5-C6 -99°; C5-C6-S7-H14 146° | 2.27 |
| 4 | H8-O1-B2-O3 179°; O1-B2-O3-H9 -180°; O1-B2-C4-C5 162°; B2-C4-C5-C6 100°; C5-C6-S7-H14 148° | 2.37 |